## Acidities of NCc1cc(N)cc(O)c1 (calculated, isolated molecules, 298.15 K, ±0.02 eV)

| ion formed | atom | deprotonation enthalpy (eV) |
| --- | --- | --- |
| NCc1cc(N)cc([O-])c1 | O | 15.072 |
| [NH-]c1cc(O)cc(CN)c1 | N | 15.710 |
| [NH-]Cc1cc(N)cc(O)c1 | N | 16.900 |